Relaxed molecules: computed positions (Å); atoms in no particular order

27
C11H13ClOSi
C -0.258 0.435 0.621
C 0.407 -0.343 1.565
C -1.695 -1.007 2.508
H -0.113 1.430 -1.260
C 0.974 2.585 0.151
H 1.486 -0.385 1.554
H -0.033 2.584 2.006
Si 0.510 -2.449 -3.268
C 0.516 1.255 -0.378
C 1.560 -0.464 -1.648
C -2.376 -0.233 1.579
H -0.182 -3.626 -2.705
H -2.173 1.084 -0.097
H 2.537 -0.845 -1.918
H 0.201 -1.682 3.240
H 1.930 -2.785 -3.498
Cl -2.589 -1.910 3.682
C 0.619 3.109 1.321
H 1.633 3.128 -0.517
C -0.306 -1.071 2.509
H -0.128 -2.139 -4.564
C 0.430 -1.010 -2.119
H 0.977 4.084 1.619
H -0.529 -0.620 -1.802
O 1.707 0.591 -0.811
H -3.456 -0.200 1.591
C -1.648 0.484 0.636

Bonds of each atom but hydrogen, with their lengths:
C1: C2 1.392, C9 1.506, C27 1.391
C2: C1 1.392, H6 1.080, C20 1.389
C3: C11 1.388, Cl17 1.730, C20 1.390
C5: C9 1.503, C18 1.330, H19 1.084
Si8: H12 1.477, H16 1.477, H21 1.477, C22 1.843
C9: C1 1.506, H4 1.097, C5 1.503, O25 1.431
C10: H14 1.083, C22 1.340, O25 1.355
C11: C3 1.388, H26 1.081, C27 1.390
Cl17: C3 1.730
C18: C5 1.330, H7 1.082, H23 1.081
C20: C2 1.389, C3 1.390, H15 1.079
C22: Si8 1.843, C10 1.340, H24 1.083
O25: C9 1.431, C10 1.355
C27: C1 1.391, C11 1.390, H13 1.083

Double bonds: C5=C18, C10=C22
Aromatic bonds: C1:C2, C1:C27, C2:C20, C3:C11, C3:C20, C11:C27

SMILES: C=C[C@@H](O/C=C/[SiH3])c1ccc(Cl)cc1

Atoms in the order of the SMILES: C18, C5, C9, O25, C10, C22, Si8, C1, C27, C11, C3, Cl17, C20, C2


25
C10H8F3NO3
C 0.552 0.944 -4.002
C 0.822 -0.545 0.689
F 1.553 0.124 -4.349
F -0.593 0.296 -4.237
C -0.131 1.587 -0.244
C 0.766 -1.649 1.526
H -2.138 0.910 1.478
C -1.330 0.192 1.489
N -0.416 -2.971 3.231
O 1.095 2.275 -0.085
O -1.417 -3.097 3.921
O 0.536 -3.736 3.233
C -1.405 -0.912 2.331
C -0.250 1.164 -1.676
H 1.680 -0.394 0.048
H -2.252 -1.078 2.978
H 1.559 -2.378 1.562
H -0.974 2.251 -0.018
H 1.187 2.510 0.841
C -0.222 0.382 0.669
H 1.603 1.914 -2.350
H -1.159 0.639 -1.942
F 0.597 1.987 -4.844
C -0.351 -1.809 2.335
C 0.689 1.389 -2.587

Bonds of each atom but hydrogen, with their lengths:
C1: F3 1.340, F4 1.336, F23 1.341, C25 1.490
C2: C6 1.387, H15 1.082, C20 1.396
F3: C1 1.340
F4: C1 1.336
C5: O10 1.415, C14 1.498, H18 1.097, C20 1.515
C6: C2 1.387, H17 1.078, C24 1.388
C8: H7 1.081, C13 1.390, C20 1.391
N9: O11 1.222, O12 1.221, C24 1.469
O10: C5 1.415, H19 0.960
O11: N9 1.222
O12: N9 1.221
C13: C8 1.390, H16 1.079, C24 1.384
C14: C5 1.498, H22 1.083, C25 1.328
C20: C2 1.396, C5 1.515, C8 1.391
F23: C1 1.341
C24: C6 1.388, N9 1.469, C13 1.384
C25: C1 1.490, C14 1.328, H21 1.080

Double bonds: N9=O12, C14=C25
Aromatic bonds: C2:C6, C2:C20, C6:C24, C8:C13, C8:C20, C13:C24

SMILES: O=[N+]([O-])c1ccc([C@@H](O)/C=C/C(F)(F)F)cc1

Atoms in the order of the SMILES: O12, N9, O11, C24, C13, C8, C20, C5, O10, C14, C25, C1, F23, F3, F4, C2, C6